# Calculated electron affinities of radicals (isolated molecules, 298.15 K, from a machine-learned potential, ±0.5 kcal/mol)

radical: anion, electron affinity (kcal/mol)
- [C]#CCC(=O)CC#N: [C-]#CCC(=O)CC#N, 85.5
- C#C[CH]C(=O)CC#N: C#C[CH-]C(=O)CC#N, 62.9
- C#CCC(=O)[CH]C#N: C#CCC(=O)[CH-]C#N, 70.4
- CSC[C](C=O)C1CO1: CSC[C-](C=O)C1CO1, 51.2
- [NH]CC1CCN(Cl)C1: [NH-]CC1CCN(Cl)C1, 26.5
- CC(C)C1=C[N]C=N1: CC(C)c1c[n-]cn1, 58.5
- CC(C)([O])CF: CC(C)([O-])CF, 53.3
- [CH2]C(=O)c1ccncn1: [CH2-]C(=O)c1ccncn1, 54.0